Computed reaction enthalpies from bond strengths (gas phase, 298.15 K, bond dissociation enthalpies in kcal/mol, ±0.5 kcal/mol)

C=CCCC(C)C(=O)O + hydrogen fluoride, F -> C=CCCF + propionic acid, CCC(=O)O
Broken: C-C in C=CCCC(C)C(=O)O 82.4, F-H in hydrogen fluoride, F 136.3
Formed: C-F in C=CCCF 113.1, C-H in propionic acid, CCC(=O)O 93.6
ΔH = 218.7 - 206.7 = 12.0 kcal/mol